## Reaction enthalpies from bond strengths, computed (gas phase, 298.15 K, bond dissociation enthalpies in kcal/mol, ±0.5 kcal/mol)

CC(=O)NC(C)F + N -> CC(F)NN + CC=O; broken N-C in CC(=O)NC(C)F 95.6, N-H in N 107.2; formed N-N in CC(F)NN 68.3, C-H in CC=O 89.1; ΔH 202.8 - 157.4 = 45.4 kcal/mol